Calculated reaction enthalpies from bond strengths (isolated molecules, 298.15 K, bond dissociation enthalpies in kcal/mol, from a machine-learned potential, ±0.5 kcal/mol)

CS(=O)(=O)c1ccnc(F)c1 + Br -> CS(=O)(=O)c1ccnc(Br)c1 + F: ΔH -0.4 kcal/mol
  broken: C-F in CS(=O)(=O)c1ccnc(F)c1 125.8, Br-H in Br 87.2
  formed: C-Br in CS(=O)(=O)c1ccnc(Br)c1 77.1, F-H in F 136.3